Heats of reaction, calculated (gas phase, 298.15 K, ±0.04 eV):

reaction	ΔH (eV)	ΔG (eV)
COC(=O)c1ccc(F)cc1C(=O)O + chlorine, ClCl → O=C(O)c1cc(F)ccc1C(=O)OCCl + hydrogen chloride, Cl	-1.198	-1.160
COC(=O)c1ccc(F)cc1C(=O)O + chlorine, ClCl → COC(=O)c1cc(Cl)c(F)cc1C(=O)O + hydrogen chloride, Cl	-1.129	-1.108
COC(=O)c1ccc(F)cc1C(=O)O + chlorine, ClCl → COC(=O)c1c(Cl)cc(F)cc1C(=O)O + hydrogen chloride, Cl	-1.153	-1.122
COC(=O)c1ccc(F)cc1C(=O)O → COC(=O)c1ccc(F)cc1 + carbon dioxide, O=C=O	-0.490	-0.960
COC(=O)c1ccc(F)cc1C(=O)O + nitric acid, O[N+](=O)[O-] → COC(=O)c1ccc(F)c([N+](=O)[O-])c1C(=O)O + water, O	-0.826	-0.763
COC(=O)c1ccc(F)cc1C(=O)O + methane, C → methyl formate, COC=O + Cc1ccc(F)cc1C(=O)O	0.217	0.129
COC(=O)c1ccc(F)cc1C(=O)O + methanol, CO → COC(=O)c1ccc(F)cc1C(=O)OC + water, O	-0.240	-0.190
COC(=O)c1ccc(F)cc1C(=O)O + water, O → methanol, CO + O=C(O)c1ccc(F)cc1C(=O)O	0.262	0.234